Calculated bond dissociation enthalpies (isolated molecules, 298.15 K, some bonds left out, ±0.5 kcal/mol):

**Clc1nc(C2CC2)cs1**

bond	radicals formed	bond dissociation enthalpy (kcal/mol)
C-Cl	[Cl] + [c]1nc(C2CC2)cs1	91.1
C-H	Clc1nc([C]2CC2)cs1 + [H]	98.3
C-H	Clc1nc(C2[CH]C2)cs1 + [H]	108.4
C-C	Clc1n[c]cs1 + [CH]1CC1	115.6
C-H	Clc1nc(C2CC2)[c]s1 + [H]	116.5

**CC(C#N)Sc1cc(C#N)oc1F**

bond	radicals formed	bond dissociation enthalpy (kcal/mol)
C-S	C[CH]C#N + N#Cc1cc([S])c(F)o1	55.9
C-C	[CH3] + N#C[CH]Sc1cc(C#N)oc1F	78.0
C-H	C[C](C#N)Sc1cc(C#N)oc1F + [H]	86.3
C-S	CC([S])C#N + N#Cc1c[c]c(F)o1	97.6
C-H	[CH2]C(C#N)Sc1cc(C#N)oc1F + [H]	101.8
C-C	C[CH]Sc1cc(C#N)oc1F + [C]#N	112.2
C-H	CC(C#N)Sc1[c]c(C#N)oc1F + [H]	122.3
C-F	CC(C#N)Sc1[c]oc(C#N)c1 + [F]	130.8
C-C	CC(C#N)Sc1c[c]oc1F + [C]#N	137.8

**CC1CC(C#N)CO1**

bond	radicals formed	bond dissociation enthalpy (kcal/mol)
C-C	[CH3] + N#CC1C[CH]OC1	87.1
C-H	CC1C[C](C#N)CO1 + [H]	89.6
C-H	C[C]1CC(C#N)CO1 + [H]	93.5
C-H	CC1CC(C#N)[CH]O1 + [H]	94.5
C-H	CC1[CH]C(C#N)CO1 + [H]	99.7
C-H	[CH2]C1CC(C#N)CO1 + [H]	103.5
C-C	CC1C[CH]CO1 + [C]#N	118.0

**Nc1ccc(NC(=O)O)cc1**

bond	radicals formed	bond dissociation enthalpy (kcal/mol)
C-N	[NH]c1ccc(N)cc1 + O=[C]O	85.0
N-H	[NH]c1ccc(NC(=O)O)cc1 + [H]	88.6
N-H	Nc1ccc([N]C(=O)O)cc1 + [H]	92.5
C-N	[NH2] + O=C(O)Nc1cc[c]cc1	103.9
C-O	Nc1ccc(N[C]=O)cc1 + [OH]	108.8
C-N	Nc1cc[c]cc1 + [NH]C(=O)O	111.4
C-H	Nc1[c]cc(NC(=O)O)cc1 + [H]	113.2
C-H	Nc1c[c]c(NC(=O)O)cc1 + [H]	113.9

**COOC=CCCl**

bond	radicals formed	bond dissociation enthalpy (kcal/mol)
O-O	C[O] + [O]C=CCCl	15.0
C-Cl	[CH2]C=COOC + [Cl]	69.3
C-O	[CH3] + [O]OC=CCCl	69.8
C-O	CO[O] + [CH]=CCCl	82.4
C-H	COOC=C[CH]Cl + [H]	84.7
C-C	[CH]=COOC + [CH2]Cl	101.9
C-H	COOC=[C]CCl + [H]	112.3

**CC(=O)OC1CCC(C(C)C)C1**

bond	radicals formed	bond dissociation enthalpy (kcal/mol)
C-C	CC(=O)OC1C[CH]CC1 + C[CH]C	84.7
C-O	CC([O])=O + CC(C)C1C[CH]CC1	88.0
C-C	C[CH]C1CCC(OC(C)=O)C1 + [CH3]	88.3
C-C	[CH3] + CC(C)C1CCC(O[C]=O)C1	93.4
C-H	CC(=O)OC1CC[C](C(C)C)C1 + [H]	95.4
C-H	CC(=O)OC1[CH]CC(C(C)C)C1 + [H]	96.8
C-H	CC(=O)OC1C[CH]C(C(C)C)C1 + [H]	97.0
C-H	C[C](C)C1CCC(OC(C)=O)C1 + [H]	97.2
C-H	CC(=O)OC1[CH]C(C(C)C)CC1 + [H]	97.5
C-H	CC(=O)O[C]1CCC(C(C)C)C1 + [H]	97.7
C-H	[CH2]C(=O)OC1CCC(C(C)C)C1 + [H]	98.5
C-O	C[C]=O + CC(C)C1CCC([O])C1	99.5
C-H	[CH2]C(C)C1CCC(OC(C)=O)C1 + [H]	101.8

**OCc1ccc(C(F)(F)F)cc1**

bond	radicals formed	bond dissociation enthalpy (kcal/mol)
C-O	[OH] + [CH2]c1ccc(C(F)(F)F)cc1	80.8
C-H	O[CH]c1ccc(C(F)(F)F)cc1 + [H]	82.0
C-C	[CH2]O + FC(F)(F)c1cc[c]cc1	99.1
O-H	[O]Cc1ccc(C(F)(F)F)cc1 + [H]	104.8
C-C	OCc1cc[c]cc1 + F[C](F)F	110.3
C-H	OCc1[c]cc(C(F)(F)F)cc1 + [H]	112.8
C-H	OCc1c[c]c(C(F)(F)F)cc1 + [H]	113.5
C-F	OCc1ccc([C](F)F)cc1 + [F]	118.8

**CSC=COS(=O)(=O)O**

bond	radicals formed	bond dissociation enthalpy (kcal/mol)
O-S	CSC=C[O] + O=[S](=O)O	50.2
C-S	[CH3] + O=S(=O)(O)OC=C[S]	66.9
O-H	CSC=COS([O])(=O)=O + [H]	81.6
C-S	C[S] + [CH]=COS(=O)(=O)O	88.3
O-S	CSC=CO[S](=O)=O + [OH]	92.6
C-H	[CH2]SC=COS(=O)(=O)O + [H]	95.0
C-O	[CH]=CSC + [O]S(=O)(=O)O	100.8
C-H	CS[C]=COS(=O)(=O)O + [H]	103.4
C-H	CSC=[C]OS(=O)(=O)O + [H]	109.5